Isomers, computed (isolated molecules, 298.15 K)

C3H6ClFO (±0.3 kcal/mol):

| isomer | enthalpy above the lowest of these (kcal/mol) |
| --- | --- |
| O[C@H](Cl)CCF | 0.0 |
| OC[C@H](Cl)CF | 4.2 |

C14H18N4O4S2 (±1 kcal/mol):

| isomer | enthalpy above the lowest of these (kcal/mol) |
| --- | --- |
| C=C[C@](CC(N)=O)(c1c(C#N)[nH]c(SC)c1NC(C)=O)S(C)(=O)=O | 0.0 |
| N#C[C@H]1CCSc2nn[nH]c2[C@H]1OC(=O)[C@]1(O)CCCCO[C@@H]1S | 29.2 |
| NS(=O)(=O)/C(=C/c1nncs1)NC[C@H]1CCCCc2occc2O1 | 52.5 |

C17H27N3O2Si (±1 kcal/mol):

| isomer | enthalpy above the lowest of these (kcal/mol) |
| --- | --- |
| C[Si](C)(C)OC/C(=N\c1cccnc1)[C@]12CCN[C@H]1COCC2 | 0.0 |
| C[Si](C)(C)c1oc(CN)cc1C(=O)NC#C[C@H]1CCCCNC1 | 49.0 |

C13H15BO2 (±0.3 kcal/mol):

| isomer | enthalpy above the lowest of these (kcal/mol) |
| --- | --- |
| OB(O)/C=C/C=C/C=C/Cc1ccccc1 | 0.0 |
| OB(O)/C=C/C=C/C=C\Cc1ccccc1 | 1.3 |
| OB(O)/C=C/C=C\C=C\Cc1ccccc1 | 1.4 |
| OB(O)/C=C/C=C\C=C/Cc1ccccc1 | 3.0 |

C8H15OP (±0.2 kcal/mol):

| isomer | enthalpy above the lowest of these (kcal/mol) |
| --- | --- |
| CP(C)/C=C/C=C/CCO | 0.0 |
| CP(C)/C=C\C=C\CCO | 0.9 |
| CP(C)/C=C/C=C\CCO | 1.0 |
| CP(C)/C=C\C=C/CCO | 2.0 |

C9H15NO2 (±0.5 kcal/mol):

| isomer | enthalpy above the lowest of these (kcal/mol) |
| --- | --- |
| CC[C@H]1CCC(=O)[C@@H](C(N)=O)C1 | 0.0 |
| CC(=O)N[C@H]1C[C@@H](C)CCC1=O | 0.2 |
| CC[C@H]1C[C@@H](C(N)=O)CCC1=O | 1.3 |
| CC(=O)N[C@H]1CCC(=O)[C@@H](C)C1 | 2.5 |
| CC(=O)[C@H]1CCC(=O)[C@@H](CN)C1 | 18.1 |

C6H8O3S (±0.2 kcal/mol):

| isomer | enthalpy above the lowest of these (kcal/mol) |
| --- | --- |
| C#C[C@H](O)C(=O)C[S@@](C)=O | 0.0 |
| C#C[C@H](O)C(=O)C[S@](C)=O | 0.2 |

C15H27NOS (±0.8 kcal/mol):

| isomer | enthalpy above the lowest of these (kcal/mol) |
| --- | --- |
| C[C@H]1C[C@H]2SC[C@@H](N(C)C)[C@@H]2[C@H]2CCC[C@H](O)[C@@H]21 | 0.0 |
| CN([C@H]1CC[C@H]2OCCC[C@@H]2C1)[C@H]1CCCCS1 | 12.1 |
| C(C[C@H]1CCOCS1)C[C@H]1CCC[C@@H]2NCC[C@H]12 | 14.9 |